# Geometry, computed (gas phase, Å, at the energy minimum)

## C#C[C@]1(/C=N/O)C[C@H](N)CCC[C@@](C(=O)OC)([P@@](C)C[N+](=O)[O-])C1, C15H24N3O5P

Rotational constants (GHz): 0.330, 0.170, 0.158

48
C#C[C@]1(/C=N/O)C[C@H](N)CCC[C@@](C(=O)OC)([P@@](C)C[N+](=O)[O-])C1 C15H24N3O5P
O -0.0044 -4.1061 -1.2196
C 1.0491 -0.3897 -1.7461
H 1.1665 2.0240 4.4253
H -0.7657 1.7009 -1.2787
H 2.2991 -3.0566 -3.0320
H 2.4382 2.3650 3.4776
P -1.6781 -0.7510 -1.3478
H -0.3528 2.6601 2.7949
H 2.2571 1.1992 0.7705
O -0.7352 -3.4420 -3.1492
C 1.0935 1.0983 2.5997
H 0.8858 2.9652 1.5905
N 1.8181 1.6158 3.7657
C -0.8064 1.8889 0.8637
H -2.2074 5.2211 -0.1118
C -1.4895 -0.4623 -3.1459
H -0.3878 -0.8641 1.3486
H -3.1939 -0.2320 3.7077
C 1.7605 -0.8777 1.1212
H 1.8651 -1.5716 1.9587
C -2.0037 1.1060 1.3536
C 0.3487 -1.0599 0.5688
N -0.7528 -3.4512 -1.9262
H -2.7206 -2.8505 -1.7353
C -1.3596 3.2030 0.4795
H 3.0753 0.4599 2.1257
O -3.2715 0.0250 2.7864
H -2.8427 0.9646 0.6796
H 1.8831 -1.5694 -3.9293
C 2.2488 -1.9749 -2.9894
H 2.4852 -1.1966 0.3691
H 0.7962 1.8034 -0.5633
C -0.0026 -0.2077 -0.6639
H 0.4559 0.2972 2.9729
H -2.4297 -0.7231 -3.6298
C -0.1709 1.3193 -0.4456
H -1.8022 -2.9104 -0.2134
H -1.3067 0.5999 -3.3046
H -0.6898 -1.0421 -3.6007
N -2.0486 0.6738 2.5486
H 3.2208 -1.5435 -2.7643
C -1.8106 4.2756 0.1634
H 0.2523 -2.1111 0.3011
C 2.1148 0.5199 1.6131
C -1.7763 -2.6014 -1.2534
O 1.5545 0.4967 -2.3893
O 1.3250 -1.6845 -1.9335
C 0.2157 2.1964 1.9872

## C#C[C@]1(/C=N\O)C[C@H](N)CCC[C@](C(=O)OC)([P@](C)C[N+](=O)[O-])C1, C15H24N3O5P

Rotational constants (GHz): 0.298, 0.164, 0.153

48
C#C[C@]1(/C=N\O)C[C@H](N)CCC[C@](C(=O)OC)([P@](C)C[N+](=O)[O-])C1 C15H24N3O5P
H -1.6011 0.4241 -0.2376
H -1.0055 2.3224 0.8073
H -1.3772 -1.2246 4.1929
H 0.1018 1.0135 -3.4928
H -2.1201 0.2410 -3.2415
H 2.1961 -2.7015 -2.9485
H -0.2146 3.3470 -3.7050
C 0.2674 0.0377 0.7226
H 1.1206 1.2492 -2.0985
H -0.0504 -2.8253 1.5984
H 0.3252 3.3927 1.1098
O 4.4798 -1.0547 2.6995
H -0.7255 4.1090 -0.8839
H 1.6566 1.3757 -0.2410
C 0.7484 -2.8433 0.8588
O -0.1254 0.7135 3.0134
P 1.6536 -1.2542 0.7480
N 3.4843 -1.7585 2.6929
C -0.0116 2.5982 0.4441
H 1.5522 1.5569 1.4850
H 0.8599 3.4950 -1.3121
H 1.4823 -1.5959 3.2244
C 0.5888 -1.2630 -2.2516
C -0.4153 -0.2600 -1.8724
H -1.7419 1.9681 -1.6497
C 0.9529 1.4082 0.5883
H -1.2046 -1.2602 -0.1592
C 0.0884 1.1008 -2.4054
H 0.3366 -3.0886 -0.1184
C 1.4417 -2.0190 -2.6433
H 1.4791 -3.6035 1.1341
H -2.5167 0.0232 3.6678
C -0.1321 3.1937 -0.9583
O -1.8714 -2.6345 -1.8479
O 3.4831 -2.9809 2.7692
C -0.7764 2.3135 -2.0321
H -1.5974 3.8883 -3.0534
C -2.0850 -0.9418 3.4180
C -1.7114 -0.5517 -2.6245
N -2.4117 -1.6173 -2.6440
H 2.2983 -0.0539 2.8177
C -0.7792 -0.2839 -0.3665
H -2.4839 -3.3566 -2.0044
N -1.0774 3.0455 -3.2662
O -1.4311 -0.8780 2.1433
C -0.4363 0.0210 2.0729
H -2.8574 -1.6941 3.3080
C 2.1635 -1.0934 2.5417

## O=Cc1ccc(Br)cn1, C6H4BrNO

Rotational constants (GHz): 5.280, 0.473, 0.434

13
O=Cc1ccc(Br)cn1 C6H4BrNO
H -0.6381 -1.3869 1.5338
C -0.4828 -0.6379 0.7714
O 1.8092 -2.2168 1.4745
C 0.0909 1.1985 -1.1658
H 0.3327 1.9211 -1.9329
H 2.8599 -1.1460 0.1142
C -1.5034 0.1906 0.3334
Br -2.5265 2.2827 -1.3050
N 1.0702 0.4025 -0.7451
C -1.2006 1.1205 -0.6518
H -2.5024 0.1222 0.7375
C 0.7790 -0.4937 0.2034
C 1.9119 -1.3568 0.6323

## C#Cc1cccc(C(=O)NCN)c1, C10H10N2O

Rotational constants (GHz): 1.581, 0.425, 0.346

23
C#Cc1cccc(C(=O)NCN)c1 C10H10N2O
C 2.6445 2.1365 0.2245
H -1.2427 0.0927 2.4570
N 2.2351 3.4293 0.7113
H -1.4365 -3.6083 -4.1415
O 1.0624 0.9673 2.1258
C -1.4209 -3.0870 -3.2169
C -1.3022 -0.4339 1.5160
C 0.8350 0.6781 0.9604
C -1.4035 -2.4980 -2.1636
H -3.2289 -2.6181 -0.2214
H 0.4885 -0.8446 -1.3412
N 1.5770 1.1817 -0.0582
C -2.3637 -1.2794 1.2236
C -2.4076 -1.9561 0.0114
H 3.2908 1.6864 0.9731
H -3.1591 -1.4151 1.9421
C -0.2790 -0.2502 0.5873
H 3.2107 2.2579 -0.6958
C -0.3152 -0.9345 -0.6236
H 1.2397 1.0876 -0.9985
C -1.3786 -1.7917 -0.9196
H 1.7432 3.3146 1.5874
H 1.6108 3.8849 0.0603

## Cc1nn[nH]c1/C=C/[C@H]1CCCC[C@H]2CC[C@@H]21, C14H21N3

Rotational constants (GHz): 1.037, 0.193, 0.182

38
Cc1nn[nH]c1/C=C/[C@H]1CCCC[C@H]2CC[C@@H]21 C14H21N3
N -3.7516 -1.5949 -0.4364
N -5.0781 -1.7815 -0.4240
H 4.6762 -1.2974 0.0421
C 2.8323 -1.0109 1.1257
C -3.3704 -0.6134 0.4187
H 3.2399 -1.7959 1.7649
H 2.2610 1.6976 -2.9027
H -1.0004 -1.5396 -0.6038
C 1.0914 0.3391 -0.9535
H -4.0042 1.5593 2.0558
C 3.7179 0.3921 -0.8731
H -0.0155 2.2182 -0.9042
C -0.9111 -0.7010 0.0842
H 0.4298 0.6189 1.0420
H -1.8995 0.6564 1.3300
H 1.2654 -2.2104 0.2886
C 0.4810 -0.2096 0.3255
C -2.0080 -0.1730 0.6412
H 0.9072 -1.6045 1.8905
C -4.8240 0.8457 2.0020
H 4.5100 1.0007 -0.4310
H -4.9521 0.4004 2.9880
C 1.3441 -1.3252 0.9293
C 3.6570 -0.9706 -0.1692
H 2.3337 1.6875 0.1454
C -4.5632 -0.1973 0.9735
N -5.5736 -0.9360 0.4319
H -5.7363 1.3849 1.7582
H -3.1867 -2.1506 -1.0523
H 1.2258 -0.4638 -1.6869
C 1.9144 2.0626 -1.9352
C 0.4758 1.5786 -1.6387
C 2.4008 1.1386 -0.7983
H 3.9936 0.2372 -1.9192
H -0.1982 1.4205 -2.4774
H 2.9509 -0.0773 1.6828
H 3.2416 -1.7128 -0.8558
H 2.1231 3.1275 -1.8588

## Cc1nn[nH]c1/C=C/[C@H]1CCCC[C@@H]2CC[C@H]21, C14H21N3

Rotational constants (GHz): 0.984, 0.212, 0.203

38
Cc1nn[nH]c1/C=C/[C@H]1CCCC[C@@H]2CC[C@H]21 C14H21N3
H 0.1543 -1.0439 -1.9434
C 2.5785 2.0651 -1.2203
C 0.9365 0.6020 -0.0815
C -1.6986 -1.5284 -0.0918
H 4.6730 1.7094 -1.3931
C -0.2726 0.0574 2.0074
H -2.9765 -0.2496 2.1256
C -1.0817 -0.9577 2.8274
H 0.1003 3.5154 -0.7643
N 3.8613 2.2569 -1.6183
C 1.9023 3.1017 -1.8379
H 0.4005 0.6119 2.6635
H 0.3342 4.4490 -2.2499
H 0.1151 1.1231 -0.5632
C -2.4962 -1.2181 2.2963
H -1.6279 -3.4217 -1.1721
C 0.5688 -0.5113 0.8472
H -0.1550 2.7554 -2.3341
H -0.5332 -1.8996 2.9187
H 0.7276 -2.6960 -1.6562
H -3.6199 -2.1079 0.6903
H 1.4965 -0.9209 1.2587
H -2.2657 -3.0786 1.2399
N 2.7992 3.8327 -2.5546
C -1.5038 -2.3587 -1.3808
H -2.0963 -2.0946 -2.2539
C -0.0121 -1.9528 -1.3661
C -0.1774 -1.6433 0.1383
H -0.9688 0.7975 1.6006
C 2.1949 0.9798 -0.3384
C -2.5791 -2.0526 1.0200
H 3.0065 0.4405 0.1404
H -3.0788 -1.7157 3.0741
C 0.4627 3.4720 -1.7914
H -0.0117 -2.5690 0.6965
H -1.1794 -0.5669 3.8415
H -1.9673 -0.4994 -0.3528
N 3.9897 3.3169 -2.4228